**Computed bonds broken and formed (isolated molecules, 298.15 K, bond dissociation enthalpies in kcal/mol, from a machine-learned potential, ±0.5 kcal/mol)**

CNC1CC(OC)C1 + hydrogen, [H][H] → CNC1CCC1 + methanol, CO; broken C-O in CNC1CC(OC)C1 88.9, H-H in hydrogen, [H][H] 104.1; formed C-H in CNC1CCC1 100.3, O-H in methanol, CO 104.7; ΔH 193.0 - 205.0 = -12.0 kcal/mol